# Bonds broken and formed, calculated (gas phase, 298.15 K, bond dissociation enthalpies in kcal/mol, from a machine-learned potential, ±0.5 kcal/mol)

C=CCCC(CN)CN + CCl → C=CCCC(C)CN + NCCl: ΔH -5.7 kcal/mol
  broken: C-C in C=CCCC(CN)CN 80.9, C-Cl in CCl 83.6
  formed: C-C in C=CCCC(C)CN 88.3, C-Cl in NCCl 81.9

C=CCCC(F)CN + N → NCN + C=CCCCF: ΔH 10.7 kcal/mol
  broken: C-C in C=CCCC(F)CN 85.2, N-H in N 107.2
  formed: C-N in NCN 81.9, C-H in C=CCCCF 99.8

CC#CC(C)CN + BrBr → CC(Br)CN + CC#CBr: ΔH 1.9 kcal/mol
  broken: C-C in CC#CC(C)CN 124.2, Br-Br in BrBr 46.0
  formed: C-Br in CC(Br)CN 72.8, C-Br in CC#CBr 95.5

CC#CCC(CN)C(C)(C)C + O → CC#CCC(O)CN + CC(C)C: ΔH 5.3 kcal/mol
  broken: C-C in CC#CCC(CN)C(C)(C)C 82.7, O-H in O 118.6
  formed: C-O in CC#CCC(O)CN 99.2, C-H in CC(C)C 96.8